Bond lengths and angles, computed (isolated molecules, atoms numbered as in the SMILES, hydrogens last)

C=CC[C@H]1O[C@H]1c1ccncc1

bond: length (Å)
C1=C2: 1.332
C2-C3: 1.499
C3-C4: 1.504
C4-O5: 1.429
O5-C6: 1.426
C6-C7: 1.484
C7:C8: 1.389
C8:C9: 1.391
C9:N10: 1.335
N10:C11: 1.336
C11:C12: 1.388
C6-C4: 1.472
C12:C7: 1.393
C1-H13: 1.080
C1-H14: 1.082
C2-H15: 1.085
C3-H16: 1.090
C3-H17: 1.091
C4-H18: 1.086
C6-H19: 1.085
C8-H20: 1.080
C9-H21: 1.082
C11-H22: 1.082
C12-H23: 1.082

angle: value (degrees)
C1-C2-C3: 124.3
C2-C3-C4: 110.5
C3-C4-O5: 117.8
C3-C4-C6: 122.8
O5-C4-C6: 58.9
C4-O5-C6: 62.1
O5-C6-C7: 117.4
O5-C6-C4: 59.1
C7-C6-C4: 122.3
C6-C7-C8: 122.2
C6-C7-C12: 120.0
C8-C7-C12: 117.8
C7-C8-C9: 118.7
C8-C9-N10: 124.0

CC#C[C@H]1O[C@H]1C(=O)O

bond: length (Å)
C1-C2: 1.457
C2#C3: 1.206
C3-C4: 1.438
C4-O5: 1.441
O5-C6: 1.427
C6-C7: 1.503
C7=O8: 1.198
C7-O9: 1.336
C6-C4: 1.475
C1-H10: 1.088
C1-H11: 1.088
C1-H12: 1.088
C4-H13: 1.082
C6-H14: 1.081
O9-H15: 0.969

angle: value (degrees)
C1-C2-C3: 179.3
C2-C3-C4: 178.8
C3-C4-O5: 117.4
C3-C4-C6: 121.7
O5-C4-C6: 58.6
C4-O5-C6: 61.9
O5-C6-C7: 115.8
O5-C6-C4: 59.5
C7-C6-C4: 120.0
C6-C7-O8: 122.0
C6-C7-O9: 114.8
O8-C7-O9: 123.2

CC#C[C@H]1O[C@H]1C(=O)OC

bond: length (Å)
C1-C2: 1.458
C2#C3: 1.206
C3-C4: 1.440
C4-O5: 1.430
O5-C6: 1.415
C6-C7: 1.496
C7=O8: 1.206
C7-O9: 1.329
O9-C10: 1.433
C6-C4: 1.476
C1-H11: 1.088
C1-H12: 1.088
C1-H13: 1.088
C4-H14: 1.083
C6-H15: 1.083
C10-H16: 1.083
C10-H17: 1.087
C10-H18: 1.087

angle: value (degrees)
C1-C2-C3: 179.0
C2-C3-C4: 177.9
C3-C4-O5: 118.0
C3-C4-C6: 121.9
O5-C4-C6: 58.2
C4-O5-C6: 62.5
O5-C6-C7: 119.3
O5-C6-C4: 59.3
C7-C6-C4: 120.3
C6-C7-O8: 121.6
C6-C7-O9: 113.3
O8-C7-O9: 125.1
C7-O9-C10: 114.1